**Conformers, calculated (isolated molecules, atoms numbered as in the SMILES, hydrogens last, from a machine-learned potential, ±0.1 kcal/mol)**

NCOCCO:

| conformer | shape | energy above the lowest (kcal/mol) |
| --- | --- | --- |
| 1 | H7-N1-C2-O3 170°; N1-C2-O3-C4 -85°; C2-O3-C4-C5 85°; O3-C4-C5-O6 -75°; C4-C5-O6-H15 57°; hydrogen bond O6-H···N1 1.89 Å | 0.00 |
| 2 | H7-N1-C2-O3 -55°; N1-C2-O3-C4 -74°; C2-O3-C4-C5 177°; O3-C4-C5-O6 -62°; C4-C5-O6-H15 52° | 0.12 |
| 3 | H7-N1-C2-O3 -67°; N1-C2-O3-C4 79°; C2-O3-C4-C5 89°; O3-C4-C5-O6 58°; C4-C5-O6-H15 -46° | 1.44 |
| 4 | H7-N1-C2-O3 -59°; N1-C2-O3-C4 -92°; C2-O3-C4-C5 86°; O3-C4-C5-O6 -77°; C4-C5-O6-H15 -176°; hydrogen bond N1-H···O6 2.13 Å | 1.88 |
| 5 | H7-N1-C2-O3 -59°; N1-C2-O3-C4 -92°; C2-O3-C4-C5 80°; O3-C4-C5-O6 -74°; C4-C5-O6-H15 -68°; hydrogen bond N1-H···O6 2.13 Å | 2.00 |

NCOCOC(F)(F)F:

| conformer | shape | energy above the lowest (kcal/mol) |
| --- | --- | --- |
| 1 | H10-N1-C2-O3 -59°; N1-C2-O3-C4 -89°; C2-O3-C4-O5 68°; O3-C4-O5-C6 84°; C4-O5-C6-F7 -62° | 0.00 |
| 2 | H10-N1-C2-O3 58°; N1-C2-O3-C4 179°; C2-O3-C4-O5 -70°; O3-C4-O5-C6 -78°; C4-O5-C6-F7 -175° | 0.12 |
| 3 | H10-N1-C2-O3 61°; N1-C2-O3-C4 92°; C2-O3-C4-O5 -71°; O3-C4-O5-C6 -180°; C4-O5-C6-F7 59° | 0.92 |
| 4 | H10-N1-C2-O3 -147°; N1-C2-O3-C4 62°; C2-O3-C4-O5 68°; O3-C4-O5-C6 79°; C4-O5-C6-F7 174° | 1.02 |
| 5 | H10-N1-C2-O3 57°; N1-C2-O3-C4 -171°; C2-O3-C4-O5 -71°; O3-C4-O5-C6 -176°; C4-O5-C6-F7 61° | 1.13 |